Relaxed molecules: calculated positions (Å); atoms in the order of the SMILES, hydrogens last

atom x y z
C1 -1.155 -0.031 -1.503
C2 -0.235 -0.607 -0.463
C3 0.358 0.117 0.505
C4 0.261 1.565 0.733
C5 0.227 2.036 2.050
C6 0.136 3.393 2.331
C7 0.099 4.298 1.279
Cl8 -0.012 5.992 1.616
C9 0.166 3.865 -0.037
C10 0.249 2.504 -0.303
C11 0.002 -2.067 -0.528
C12 0.244 -2.844 0.606
C13 0.467 -4.207 0.469
N14 0.463 -4.852 -0.701
C15 0.222 -4.110 -1.783
C16 -0.019 -2.742 -1.750
H17 -1.580 0.912 -1.172
H18 -0.637 0.149 -2.448
H19 -1.968 -0.726 -1.708
H20 0.974 -0.413 1.223
H21 0.262 1.328 2.867
H22 0.095 3.748 3.350
H23 0.161 4.586 -0.841
H24 0.333 2.175 -1.328
H25 0.235 -2.403 1.593
H26 0.647 -4.815 1.345
H27 0.219 -4.635 -2.730
H28 -0.207 -2.213 -2.674

Bonds of each atom but hydrogen, with their lengths:
C1: C2 1.503, H17 1.086, H18 1.093, H19 1.089
C2: C1 1.503, C3 1.346, C11 1.481
C3: C2 1.346, C4 1.469, H20 1.084
C4: C3 1.469, C5 1.399, C10 1.398
C5: C4 1.399, C6 1.389, H21 1.082
C6: C5 1.389, C7 1.388, H22 1.080
C7: C6 1.388, Cl8 1.731, C9 1.387
Cl8: C7 1.731
C9: C7 1.387, C10 1.389, H23 1.080
C10: C4 1.398, C9 1.389, H24 1.080
C11: C2 1.481, C12 1.396, C16 1.396
C12: C11 1.396, C13 1.388, H25 1.081
C13: C12 1.388, N14 1.336, H26 1.081
N14: C13 1.336, C15 1.334
C15: N14 1.334, C16 1.389, H27 1.083
C16: C11 1.396, C15 1.389, H28 1.081

Double bond: C2=C3
Aromatic bonds: C4:C5, C4:C10, C5:C6, C6:C7, C7:C9, C9:C10, C11:C12, C11:C16, C12:C13, C13:N14, N14:C15, C15:C16

C2=C3 E: C11 and C4 on opposite sides

SMILES: C/C(=C\c1ccc(Cl)cc1)c1ccncc1


atom x y z
O1 1.071 1.768 4.090
N2 1.133 0.927 3.243
O3 1.430 -0.235 3.318
O4 0.798 1.433 1.949
C5 0.906 0.469 0.950
C6 -0.097 0.335 0.090
C7 -0.039 -0.533 -1.091
C8 -1.308 -1.202 -1.560
C9 -0.722 -0.080 -2.360
H10 1.850 -0.052 0.899
H11 -1.001 0.910 0.257
H12 0.875 -1.096 -1.212
H13 -2.207 -1.003 -0.997
H14 -1.225 -2.205 -1.950
H15 -0.238 -0.316 -3.295
H16 -1.223 0.875 -2.333

Bonds of each atom but hydrogen, with their lengths:
O1: N2 1.195
N2: O1 1.195, O3 1.202, O4 1.429
O3: N2 1.202
O4: N2 1.429, C5 1.392
C5: O4 1.392, C6 1.328, H10 1.079
C6: C5 1.328, C7 1.467, H11 1.084
C7: C6 1.467, C8 1.509, C9 1.511, H12 1.080
C8: C7 1.509, C9 1.497, H13 1.079, H14 1.079
C9: C7 1.511, C8 1.497, H15 1.079, H16 1.079

Double bonds: O1=N2, C5=C6

C5=C6 E: O4 and C7 on opposite sides

SMILES: O=[N+]([O-])O/C=C/C1CC1


atom x y z
C1 0.627 -2.023 1.327
C2 0.580 -1.256 0.006
C3 1.755 -1.680 -0.871
C4 -0.732 -1.560 -0.710
C5 0.696 0.234 0.349
S6 0.606 1.392 -1.048
C7 -1.141 1.836 -0.991
C8 -1.601 2.535 0.280
N9 -0.731 3.433 0.802
O10 -2.701 2.317 0.748
H11 0.577 -3.097 1.144
H12 1.552 -1.816 1.868
H13 -0.211 -1.749 1.968
H14 1.762 -1.123 -1.809
H15 2.704 -1.505 -0.361
H16 1.689 -2.742 -1.107
H17 -1.589 -1.243 -0.112
H18 -0.774 -1.055 -1.676
H19 -0.822 -2.631 -0.886
H20 -0.079 0.522 1.064
H21 1.660 0.418 0.825
H22 -1.299 2.516 -1.830
H23 -1.779 0.969 -1.132
H24 -0.973 3.874 1.670
H25 0.222 3.441 0.482

Bonds of each atom but hydrogen, with their lengths:
C1: C2 1.528, H11 1.091, H12 1.091, H13 1.090
C2: C1 1.528, C3 1.526, C4 1.525, C5 1.533
C3: C2 1.526, H14 1.091, H15 1.091, H16 1.090
C4: C2 1.525, H17 1.092, H18 1.091, H19 1.089
C5: C2 1.533, S6 1.817, H20 1.093, H21 1.091
S6: C5 1.817, C7 1.803
C7: S6 1.803, C8 1.522, H22 1.091, H23 1.086
C8: C7 1.522, N9 1.355, O10 1.215
N9: C8 1.355, H24 1.003, H25 1.005
O10: C8 1.215

Double bond: C8=O10

SMILES: CC(C)(C)CSCC(N)=O


atom x y z
O1 -3.072 1.389 -0.229
N2 -2.203 1.261 0.623
O3 -2.333 1.491 1.819
C4 -0.909 0.807 0.194
C5 -0.440 0.468 -1.010
C6 0.913 0.088 -0.437
Si7 1.354 -1.732 -0.546
C8 0.340 0.531 0.966
H9 -0.863 0.451 -2.003
H10 1.734 0.715 -0.787
H11 1.582 -2.121 -1.951
H12 2.574 -1.992 0.240
H13 0.230 -2.511 0.008
H14 0.828 1.406 1.390
H15 0.264 -0.252 1.720

Bonds of each atom but hydrogen, with their lengths:
O1: N2 1.224
N2: O1 1.224, O3 1.225, C4 1.437
O3: N2 1.225
C4: N2 1.437, C5 1.336, C8 1.494
C5: C4 1.336, C6 1.518, H9 1.079
C6: C5 1.518, Si7 1.876, C8 1.579, H10 1.091
Si7: C6 1.876, H11 1.476, H12 1.474, H13 1.476
C8: C4 1.494, C6 1.579, H14 1.088, H15 1.090

Double bonds: O1=N2, C4=C5

C6 [C@H]: H10, Si7, C8 anticlockwise seen from C5

SMILES: O=[N+]([O-])C1=C[C@H]([SiH3])C1


atom x y z
O1 1.626 2.980 -3.922
C2 0.937 2.002 -3.812
O3 0.308 1.427 -4.853
C4 0.653 1.261 -2.535
C5 1.400 1.831 -1.375
N6 1.411 1.368 -0.187
O7 0.594 0.208 -0.137
C8 0.541 -0.342 1.114
O9 1.095 0.104 2.075
C10 -0.287 -1.600 1.057
C11 -0.654 -2.114 2.441
C12 -1.833 -1.369 3.045
O13 -1.694 0.039 2.979
H14 0.527 1.954 -5.631
H15 -0.422 1.287 -2.348
H16 0.894 0.206 -2.674
H17 1.997 2.721 -1.516
H18 0.311 -2.335 0.513
H19 -1.172 -1.404 0.451
H20 0.217 -2.026 3.092
H21 -0.908 -3.173 2.385
H22 -1.989 -1.699 4.075
H23 -2.740 -1.596 2.484
H24 -0.811 0.270 3.280

Bonds of each atom but hydrogen, with their lengths:
O1: C2 1.201
C2: O1 1.201, O3 1.345, C4 1.503
O3: C2 1.345, H14 0.965
C4: C2 1.503, C5 1.493, H15 1.091, H16 1.091
C5: C4 1.493, N6 1.275, H17 1.081
N6: C5 1.275, O7 1.420
O7: N6 1.420, C8 1.368
C8: O7 1.368, O9 1.196, C10 1.507
O9: C8 1.196
C10: C8 1.507, C11 1.521, H18 1.093, H19 1.090
C11: C10 1.521, C12 1.520, H20 1.091, H21 1.090
C12: C11 1.520, O13 1.416, H22 1.093, H23 1.090
O13: C12 1.416, H24 0.961

Double bonds: O1=C2, C5=N6, C8=O9

C5=N6 Z: C4 and O7 on the same side

SMILES: O=C(O)C/C=N\OC(=O)CCCO


atom x y z
C1 2.613 0.244 0.570
C2 2.150 -1.039 -0.099
C3 0.685 -1.130 -0.372
O4 0.332 -2.282 -0.913
C5 -0.220 -0.142 -0.102
C6 -1.602 -0.340 -0.410
O7 -2.057 -1.373 -0.916
C8 -2.630 0.746 -0.125
N9 -2.023 1.956 0.480
O10 -1.923 1.982 1.697
O11 -1.623 2.823 -0.283
H12 2.410 1.113 -0.053
H13 2.122 0.391 1.529
H14 3.685 0.203 0.746
H15 2.411 -1.909 0.505
H16 2.656 -1.182 -1.056
H17 -0.648 -2.243 -1.057
H18 0.118 0.778 0.340
H19 -3.094 1.044 -1.059
H20 -3.364 0.361 0.576

Bonds of each atom but hydrogen, with their lengths:
C1: C2 1.519, H12 1.088, H13 1.087, H14 1.087
C2: C1 1.519, C3 1.493, H15 1.091, H16 1.092
C3: C2 1.493, O4 1.321, C5 1.367
O4: C3 1.321, H17 0.991
C5: C3 1.367, C6 1.430, H18 1.075
C6: C5 1.430, O7 1.237, C8 1.522
O7: C6 1.237
C8: C6 1.522, N9 1.483, H19 1.085, H20 1.086
N9: C8 1.483, O10 1.221, O11 1.222
O10: N9 1.221
O11: N9 1.222

Double bonds: C3=C5, C6=O7, N9=O10

C3=C5 Z: O4 and C6 on the same side

SMILES: CC/C(O)=C/C(=O)C[N+](=O)[O-]


atom x y z
O1 -1.264 -3.486 0.395
C2 -1.392 -3.396 1.593
C3 -0.790 -2.299 2.429
C4 -0.063 -1.256 1.605
Cl5 0.947 -0.256 2.699
C6 -1.016 -0.359 0.822
C7 -0.303 0.515 -0.171
C8 -0.006 1.845 0.118
C9 0.683 2.634 -0.793
C10 1.069 2.068 -1.996
N11 1.804 2.893 -2.964
O12 2.125 2.372 -4.022
O13 2.050 4.048 -2.652
C14 0.788 0.749 -2.319
C15 0.098 -0.023 -1.396
H16 -1.966 -4.154 2.153
H17 -0.106 -2.774 3.138
H18 -1.579 -1.844 3.034
H19 0.633 -1.741 0.925
H20 -1.710 -1.012 0.292
H21 -1.588 0.245 1.527
H22 -0.310 2.265 1.067
H23 0.925 3.665 -0.584
H24 1.104 0.353 -3.271
H25 -0.135 -1.054 -1.627

Bonds of each atom but hydrogen, with their lengths:
O1: C2 1.208
C2: O1 1.208, C3 1.505, H16 1.103
C3: C2 1.505, C4 1.515, H17 1.094, H18 1.093
C4: C3 1.515, Cl5 1.794, C6 1.525, H19 1.087
Cl5: C4 1.794
C6: C4 1.525, C7 1.503, H20 1.090, H21 1.090
C7: C6 1.503, C8 1.393, C15 1.397
C8: C7 1.393, C9 1.388, H22 1.081
C9: C8 1.388, C10 1.384, H23 1.079
C10: C9 1.384, N11 1.469, C14 1.387
N11: C10 1.469, O12 1.222, O13 1.221
O12: N11 1.222
O13: N11 1.221
C14: C10 1.387, C15 1.387, H24 1.078
C15: C7 1.397, C14 1.387, H25 1.082

Double bonds: O1=C2, N11=O12
Aromatic bonds: C7:C8, C7:C15, C8:C9, C9:C10, C10:C14, C14:C15

C4 [C@H]: H19, Cl5, C6 anticlockwise seen from C3

SMILES: O=CC[C@H](Cl)Cc1ccc([N+](=O)[O-])cc1


atom x y z
O1 1.537 -0.565 -2.296
C2 1.471 -1.096 -1.216
C3 0.479 -0.701 -0.144
S4 -0.692 -2.097 -0.005
C5 -0.215 0.579 -0.454
C6 -0.755 1.466 0.378
N7 -0.770 1.338 1.824
O8 -1.215 2.297 2.439
O9 -0.353 0.307 2.340
H10 2.111 -1.950 -0.948
H11 0.969 -0.686 0.826
H12 -1.054 -2.088 -1.295
H13 -0.280 0.818 -1.509
H14 -1.234 2.377 0.062

Bonds of each atom but hydrogen, with their lengths:
O1: C2 1.205
C2: O1 1.205, C3 1.513, H10 1.100
C3: C2 1.513, S4 1.827, C5 1.489, H11 1.087
S4: C3 1.827, H12 1.340
C5: C3 1.489, C6 1.331, H13 1.084
C6: C5 1.331, N7 1.452, H14 1.077
N7: C6 1.452, O8 1.223, O9 1.226
O8: N7 1.223
O9: N7 1.226

Double bonds: O1=C2, C5=C6, N7=O8

C3 [C@H]: H11, S4, C5 anticlockwise seen from C2
C5=C6 Z: C3 and N7 on the same side

SMILES: O=C[C@H](S)/C=C\[N+](=O)[O-]